## Bonds broken and formed (calculated, gas phase, 298.15 K, bond dissociation enthalpies in kcal/mol, ±0.4 kcal/mol)

OOCCC1CO1 + [H][H] -> C1CO1 + CCOO
Broken: C-C in OOCCC1CO1 99.0, H-H in [H][H] 104.1
Formed: C-H in C1CO1 103.9, C-H in CCOO 102.5
ΔH = 203.1 - 206.4 = -3.3 kcal/mol